# Reaction energies, calculated (isolated molecules, 298.15 K, from a machine-learned potential, ±0.6 kcal/mol)

| reaction | type | heat of reaction (kcal/mol) | ΔG (kcal/mol) |
| --- | --- | --- | --- |
| CCCC(O)CC=[N+]=[N-] + chlorine (ClCl) ⇌ CCCC(O)C(Cl)C=[N+]=[N-] + hydrogen chloride (Cl) | chlorination of a saturated carbon | -31.1 | -30.0 |
| CCCC(O)CCN + chlorine (ClCl) ⇌ CCCC(O)CC(N)Cl + hydrogen chloride (Cl) | chlorination of a saturated carbon | -34.7 | -34.2 |
| CCCC(O)CS ⇌ CCCC(=O)CS + hydrogen ([H][H]) | loss of hydrogen from the alcohol | 15.6 | 6.5 |
| CN(C)CC(O)CBr ⇌ CN(C)C=CCBr + water (O) | loss of water | 6.9 | -5.1 |